Acidities of OCCc1ncc2cc(OC(F)(F)F)ncc2n1 (computed, gas phase, 298.15 K, from a machine-learned potential, ±3 kJ/mol)

ion formed                       atom  deprotonation enthalpy (kJ/mol)
[O-]CCc1ncc2cc(OC(F)(F)F)ncc2n1  O     1536.6